Acidities of C#CC(Cl)CBr (calculated, isolated molecules, 298.15 K, from a machine-learned potential, ±0.4 kcal/mol)

ion formed: atom, deprotonation enthalpy (kcal/mol)
- [C-]#CC(Cl)CBr: C, 362.6